Relaxed molecules: calculated positions (bohr); atoms in the order of the SMILES, hydrogens last

O=C(O)[C@@H](S)CCF

15
O=C(O)[C@@H](S)CCF
O 1.503 -5.116 -0.830
C 0.457 -3.408 0.236
O -0.209 -3.509 2.698
C -0.256 -0.914 -0.946
S -3.665 -0.788 -1.369
C 0.817 1.326 0.525
C 0.492 3.794 -0.858
F 1.759 3.676 -3.156
H 0.284 -5.161 3.295
H 0.503 -0.934 -2.856
H -4.233 -0.957 1.090
H -0.095 1.456 2.368
H 2.829 1.003 0.848
H -1.487 4.179 -1.264
H 1.300 5.350 0.218

C=C/C=C/C=C/[S@@](C)=O

19
C=C/C=C/C=C/[S@@](C)=O
C -3.702 -7.234 -2.004
C -3.705 -4.934 -0.946
C -1.682 -3.122 -1.276
C -1.675 -0.800 -0.230
C 0.366 0.979 -0.601
C 0.429 3.294 0.415
S 2.962 5.348 -0.335
C 4.147 5.640 2.841
O 4.848 3.858 -1.766
H -2.143 -7.851 -3.171
H -5.247 -8.534 -1.725
H -5.290 -4.354 0.217
H -0.095 -3.690 -2.444
H -3.255 -0.217 0.938
H 1.950 0.418 -1.776
H -1.070 4.079 1.573
H 5.766 6.903 2.759
H 4.711 3.773 3.489
H 2.684 6.439 4.046